**Calculated proton affinity by substituent (isolated molecules, 298.15 K, machine-learned potential, ±2 kJ/mol)**

substituent,molecule,product,proton affinity (kJ/mol)
cyano,N#CN1CCC(CO)CC1=O,N#CN1CCC(CO)CC1=[OH+],861
nitro,O=C1CC(CO)CCN1[N+](=O)[O-],O=[N+]([O-])N1CCC(CO)CC1=[OH+],871
trifluoromethyl,O=C1CC(CO)CCN1C(F)(F)F,OCC1CCN(C(F)(F)F)C(=[OH+])C1,884
formyl,O=CN1CCC(CO)CC1=O,O=CN1CCC(CO)CC1=[OH+],886
carboxy,O=C(O)N1CCC(CO)CC1=O,O=C(O)N1CCC(CO)CC1=[OH+],900
hydroxy,O=C1CC(CO)CCN1O,OCC1CCN(O)C(=[OH+])C1,906
hydroxymethyl,O=C1CC(CO)CCN1CO,OCC1CCN(CO)C(=[OH+])C1,916
bromo,O=C1CC(CO)CCN1Br,OCC1CCN(Br)C(=[OH+])C1,916
ethynyl,C#CN1CCC(CO)CC1=O,C#CN1CCC(CO)CC1=[OH+],918
amino,NN1CCC(CO)CC1=O,NN1CCC(CO)CC1=[OH+],920
carbamoyl,NC(=O)N1CCC(CO)CC1=O,NC(=O)N1CCC(CO)CC1=[OH+],923
vinyl,C=CN1CCC(CO)CC1=O,C=CN1CCC(CO)CC1=[OH+],923
acetyl,CC(=O)N1CCC(CO)CC1=O,CC(=O)N1CCC(CO)CC1=[OH+],927
acetamido,CC(=O)NN1CCC(CO)CC1=O,CC(=O)NN1CCC(CO)CC1=[OH+],928
methoxy,CON1CCC(CO)CC1=O,CON1CCC(CO)CC1=[OH+],935
methylthio,CSN1CCC(CO)CC1=O,CSN1CCC(CO)CC1=[OH+],945
benzyl,O=C1CC(CO)CCN1Cc1ccccc1,OCC1CCN(Cc2ccccc2)C(=[OH+])C1,951
tert-butyl,CC(C)(C)N1CCC(CO)CC1=O,CC(C)(C)N1CCC(CO)CC1=[OH+],952
methoxycarbonyl,COC(=O)N1CCC(CO)CC1=O,COC(=O)N1CCC(CO)CC1=[OH+],953
aminomethyl,NCN1CCC(CO)CC1=O,NCN1CCC(CO)CC1=[OH+],959